**Geometry (computed, isolated molecules, Å, at the energy minimum)**

31
C13H17Cl
H -2.8167 -2.3435 1.4416
C -0.5318 -0.9008 1.5414
C 3.3190 0.3000 0.3730
H 0.1242 2.3989 -0.1791
H -1.7251 -2.9546 0.1929
C 2.0633 2.3342 0.7291
H 0.2125 -1.6499 1.2707
H 4.2168 -0.2777 0.5341
H 2.3496 -1.1957 -0.8114
H -0.6115 -0.3097 -3.4506
H -3.2037 -2.1039 -0.2657
Cl 4.5088 2.2092 1.8680
H 1.9969 3.3220 1.1607
H -3.4091 0.4004 0.1356
C 0.2180 0.1119 -2.8865
H -3.0508 0.1092 1.8418
C -1.6285 -0.8026 0.4830
H 0.3427 1.1582 -3.1713
H -1.8637 -0.8527 -1.6818
C 2.2683 -0.2056 -0.3821
C -0.0111 -0.0100 -1.4029
C 1.0191 1.8105 -0.0252
H -0.9818 -1.1967 2.4906
H 1.1355 -0.4046 -3.1753
H -0.0186 0.0450 1.6965
C 1.0996 0.5313 -0.5750
H -2.0897 1.2746 0.9209
C -1.1410 -0.5485 -0.9270
C -2.3901 -2.1326 0.4603
C -2.6047 0.3152 0.8673
C 3.2037 1.5684 0.9262

Structure: C/C(=C/C(C)(C)C)c1ccc(Cl)cc1